## Conformers, computed (gas phase, atoms numbered as in the SMILES, hydrogens last, ±0.4 kJ/mol)

### CC#CCC(=O)/N=C\OC

{"conformer": "1", "shape": "C3-C4-C5-O6 -136°; C4-C5-N7-C8 -111°; N7-C8-O9-C10 -1°", "energy_above_the_lowest_kj_per_mol": 0.0}
{"conformer": "2", "shape": "C3-C4-C5-O6 -42°; C4-C5-N7-C8 -117°; N7-C8-O9-C10 1°", "energy_above_the_lowest_kj_per_mol": 7.8}
{"conformer": "3", "shape": "C3-C4-C5-O6 -138°; C4-C5-N7-C8 -100°; N7-C8-O9-C10 177°", "energy_above_the_lowest_kj_per_mol": 8.7}
{"conformer": "4", "shape": "C3-C4-C5-O6 -139°; C4-C5-N7-C8 -100°; N7-C8-O9-C10 178°", "energy_above_the_lowest_kj_per_mol": 8.8}

### COC(=O)[C@H]1CC[C@H](S(=O)(=O)N[C@H]2CC[C@H]3C[C@H]3C2)CS1

{"conformer": "1", "shape": "C1-O2-C3-O4 -1°; O2-C3-C5-C6 175°; C7-C8-S9-O10 49°; C8-S9-N12-C13 -104°; S9-N12-C13-C14 150°", "energy_above_the_lowest_kj_per_mol": 0.0}
{"conformer": "2", "shape": "C1-O2-C3-O4 1°; O2-C3-C5-C6 74°; C7-C8-S9-O10 -178°; C8-S9-N12-C13 -104°; S9-N12-C13-C14 151°", "energy_above_the_lowest_kj_per_mol": 1.2}
{"conformer": "3", "shape": "C1-O2-C3-O4 1°; O2-C3-C5-C6 -99°; C7-C8-S9-O10 53°; C8-S9-N12-C13 -125°; S9-N12-C13-C14 82°", "energy_above_the_lowest_kj_per_mol": 5.4}
{"conformer": "4", "shape": "C1-O2-C3-O4 -2°; O2-C3-C5-C6 165°; C7-C8-S9-O10 -68°; C8-S9-N12-C13 110°; S9-N12-C13-C14 85°", "energy_above_the_lowest_kj_per_mol": 9.6}
{"conformer": "5", "shape": "C1-O2-C3-O4 -2°; O2-C3-C5-C6 167°; C7-C8-S9-O10 -75°; C8-S9-N12-C13 -94°; S9-N12-C13-C14 153°", "energy_above_the_lowest_kj_per_mol": 10.0}

### CP(C)O[C@H]1CCCC[C@@H]1S(C)(=O)=O

{"conformer": "1", "shape": "C1-P2-O4-C5 -137°; P2-O4-C5-C6 88°; C9-C10-S11-C12 153°; O4 on C5 equatorial; S11 on C10 equatorial", "energy_above_the_lowest_kj_per_mol": 0.0}
{"conformer": "2", "shape": "C1-P2-O4-C5 54°; P2-O4-C5-C6 97°; C9-C10-S11-C12 160°; O4 on C5 equatorial; S11 on C10 equatorial", "energy_above_the_lowest_kj_per_mol": 8.1}
{"conformer": "3", "shape": "C1-P2-O4-C5 -94°; P2-O4-C5-C6 95°; C9-C10-S11-C12 174°; O4 on C5 equatorial; S11 on C10 equatorial", "energy_above_the_lowest_kj_per_mol": 11.0}
{"conformer": "4", "shape": "C1-P2-O4-C5 101°; P2-O4-C5-C6 -54°; C9-C10-S11-C12 170°; O4 on C5 equatorial; S11 on C10 equatorial", "energy_above_the_lowest_kj_per_mol": 12.2}
{"conformer": "5", "shape": "C1-P2-O4-C5 112°; P2-O4-C5-C6 92°; C9-C10-S11-C12 40°; O4 on C5 equatorial; S11 on C10 equatorial", "energy_above_the_lowest_kj_per_mol": 13.1}

### CC(C)(C)c1cccc(C2CC2)n1

{"conformer": "1", "shape": "C1-C2-C5-C6 180°; C8-C9-C10-C11 35°", "energy_above_the_lowest_kj_per_mol": 0.0}
{"conformer": "2", "shape": "C1-C2-C5-C6 1°; C8-C9-C10-C11 -68°", "energy_above_the_lowest_kj_per_mol": 3.4}
{"conformer": "3", "shape": "C1-C2-C5-C6 -180°; C8-C9-C10-C11 -68°", "energy_above_the_lowest_kj_per_mol": 7.6}

### C=C[C@]1(C)CC[C@H](CN)C[C@]1(OC(F)(F)F)SCn1ncnn1

{"conformer": "1", "shape": "C1-C2-C3-C4 99°; C6-C7-C8-N9 173°; C7-C8-N9-H37 61°; C10-C11-O12-C13 -60°; C11-O12-C13-F14 62°; C2 on C3 axial; C4 on C3 equatorial; C8 on C7 equatorial; O12 on C11 axial; S17 on C11 equatorial", "energy_above_the_lowest_kj_per_mol": 0.0}
{"conformer": "2", "shape": "C1-C2-C3-C4 101°; C6-C7-C8-N9 63°; C7-C8-N9-H37 -173°; C10-C11-O12-C13 -65°; C11-O12-C13-F14 161°; C2 on C3 axial; C4 on C3 equatorial; C8 on C7 equatorial; O12 on C11 axial; S17 on C11 equatorial", "energy_above_the_lowest_kj_per_mol": 1.7}
{"conformer": "3", "shape": "C1-C2-C3-C4 112°; C6-C7-C8-N9 -178°; C7-C8-N9-H37 84°; C10-C11-O12-C13 -31°; C11-O12-C13-F14 -46°; C2 on C3 equatorial; C4 on C3 axial; C8 on C7 axial; O12 on C11 equatorial; S17 on C11 axial", "energy_above_the_lowest_kj_per_mol": 8.3}
{"conformer": "4", "shape": "C1-C2-C3-C4 10°; C6-C7-C8-N9 -61°; C7-C8-N9-H37 57°; C10-C11-O12-C13 -40°; C11-O12-C13-F14 -42°; C2 on C3 axial; C4 on C3 equatorial; C8 on C7 equatorial; O12 on C11 axial; S17 on C11 equatorial", "energy_above_the_lowest_kj_per_mol": 12.9}
{"conformer": "5", "shape": "C1-C2-C3-C4 5°; C6-C7-C8-N9 -64°; C7-C8-N9-H37 55°; C10-C11-O12-C13 26°; C11-O12-C13-F14 -55°; C2 on C3 axial; C4 on C3 equatorial; C8 on C7 equatorial; O12 on C11 axial; S17 on C11 equatorial", "energy_above_the_lowest_kj_per_mol": 14.6}

### C=C[C@]1(C)CC[C@@H](CN)C[C@]1(OC(F)(F)F)SCn1ncnn1

{"conformer": "1", "shape": "C1-C2-C3-C4 115°; C6-C7-C8-N9 -176°; C7-C8-N9-H37 -173°; C10-C11-O12-C13 -32°; C11-O12-C13-F14 -51°; C2 on C3 equatorial; C4 on C3 axial; C8 on C7 equatorial; O12 on C11 equatorial; S17 on C11 axial", "energy_above_the_lowest_kj_per_mol": 0.0}
{"conformer": "2", "shape": "C1-C2-C3-C4 -10°; C6-C7-C8-N9 61°; C7-C8-N9-H37 161°; C10-C11-O12-C13 -35°; C11-O12-C13-F14 72°; C2 on C3 equatorial; C4 on C3 axial; C8 on C7 equatorial; O12 on C11 equatorial; S17 on C11 axial", "energy_above_the_lowest_kj_per_mol": 0.5}
{"conformer": "3", "shape": "C1-C2-C3-C4 -10°; C6-C7-C8-N9 -62°; C7-C8-N9-H37 172°; C10-C11-O12-C13 -35°; C11-O12-C13-F14 -169°; C2 on C3 equatorial; C4 on C3 axial; C8 on C7 equatorial; O12 on C11 equatorial; S17 on C11 axial", "energy_above_the_lowest_kj_per_mol": 1.4}
{"conformer": "4", "shape": "C1-C2-C3-C4 111°; C6-C7-C8-N9 -61°; C7-C8-N9-H37 -167°; C10-C11-O12-C13 -28°; C11-O12-C13-F14 73°; C2 on C3 equatorial; C4 on C3 axial; C8 on C7 equatorial; O12 on C11 equatorial; S17 on C11 axial", "energy_above_the_lowest_kj_per_mol": 2.3}
{"conformer": "5", "shape": "C1-C2-C3-C4 121°; C6-C7-C8-N9 59°; C7-C8-N9-H37 -83°; C10-C11-O12-C13 -178°; C11-O12-C13-F14 -84°; C2 on C3 equatorial; C4 on C3 axial; C8 on C7 equatorial; O12 on C11 equatorial; S17 on C11 axial", "energy_above_the_lowest_kj_per_mol": 5.1}